Heats of reaction (calculated, gas phase, 298.15 K, ±2 to 6 kJ/mol)

| reaction | type | reaction enthalpy (kJ/mol) | Gibbs energy of reaction (kJ/mol) | log10 K |
| --- | --- | --- | --- | --- |
| CC(C)(C)c1cccc(C=O)n1 + ClCl ⇌ CC(C)(C)c1ccc(Cl)c(C=O)n1 + Cl | chlorination of the aromatic ring | -101.6 | -100.1 | 17.5 |
| CC(C)(C)c1cccc(C=O)n1 + O[N+](=O)[O-] ⇌ CC(C)(C)c1ccc([N+](=O)[O-])c(C=O)n1 + O | nitration of the aromatic ring with nitric acid | -83.7 | -79.0 | 13.8 |
| CC(C)(C)c1cccc(C=O)n1 + ClCl ⇌ CC(C)(CCl)c1cccc(C=O)n1 + Cl | chlorination of a saturated carbon | -121.9 | -118.9 | 20.8 |
| CC(C)(C)c1cccc(C=O)n1 + O ⇌ CC(C)(C)c1cccc(C(O)O)n1 | hydration of the carbonyl group | -24.7 | 23.1 | -4.0 |
| CN=Cc1ccc([N+](=O)[O-])cc1 + [H][H] ⇌ CNCc1ccc([N+](=O)[O-])cc1 | hydrogenation of the C=N bond | -74.0 | -37.1 | 6.5 |
| CN=Cc1ccc([N+](=O)[O-])cc1 + O[N+](=O)[O-] ⇌ CN=Cc1ccc([N+](=O)[O-])cc1[N+](=O)[O-] + O | nitration of the aromatic ring with nitric acid | -98.0 | -91.7 | 16.1 |
| CN=Cc1ccc([N+](=O)[O-])cc1 + O[N+](=O)[O-] ⇌ CN=Cc1ccc([N+](=O)[O-])c([N+](=O)[O-])c1 + O | nitration of the aromatic ring with nitric acid | -79.1 | -72.8 | 12.7 |
| CN=Cc1ccc([N+](=O)[O-])cc1 + 3 [H][H] ⇌ CN=Cc1ccc(N)cc1 + 2 O | reduction of the nitro group with hydrogen | -461.5 | -447.5 | 78.4 |
| C=CC(OC(=O)CCCO)N(C)C + C=CC=C ⇌ CN(C)C(OC(=O)CCCO)C1CC=CCC1 | Diels-Alder reaction with 1,3-butadiene | -162.5 | -102.5 | 18.0 |
| C=CC(OC(=O)CCCO)N(C)C + ClCl ⇌ C=CC(OC(=O)CCC(O)Cl)N(C)C + Cl | chlorination of a saturated carbon | -147.6 | -143.1 | 25.1 |
| C=CC(OC(=O)CCCO)N(C)C + C ⇌ C=CC(OC(=O)CCC)N(C)C + CO | exchange of groups with methane | 32.2 | 20.1 | -3.5 |
| C=CC(OC(=O)CCCO)N(C)C + Cl ⇌ CN(C)C(CCCl)OC(=O)CCCO | addition of hydrogen chloride to the C=C bond | -60.0 | -16.6 | 2.9 |
| O=C(O)c1nc(O)ns1 + CN ⇌ CNC(=O)c1nc(O)ns1 + O | condensation of the acid with methylamine | -51.6 | -50.4 | 8.8 |
| O=C(O)c1nc(O)ns1 ⇌ Oc1ncsn1 + O=C=O | loss of carbon dioxide | -32.7 | -77.4 | 13.6 |
| O=C(O)c1nc(O)ns1 + CO ⇌ COC(=O)c1nc(O)ns1 + O | esterification with methanol | -18.4 | -14.5 | 2.5 |
| C#Cc1ccc2ccc(C(C)(C)C)cc2n1 + ClCl ⇌ C#Cc1ccc2cc(Cl)c(C(C)(C)C)cc2n1 + Cl | chlorination of the aromatic ring | -105.4 | -102.3 | 17.9 |
| C#Cc1ccc2ccc(C(C)(C)C)cc2n1 + ClCl ⇌ C#Cc1ccc2ccc(C(C)(C)CCl)cc2n1 + Cl | chlorination of a saturated carbon | -117.9 | -114.5 | 20.1 |
| C#Cc1ccc2ccc(C(C)(C)C)cc2n1 + O[N+](=O)[O-] ⇌ C#Cc1ccc2ccc(C(C)(C)C)c([N+](=O)[O-])c2n1 + O | nitration of the aromatic ring with nitric acid | -86.7 | -79.2 | 13.9 |
| C#Cc1ccc2ccc(C(C)(C)C)cc2n1 + C ⇌ C#Cc1ccc2ccc(C(C)C)cc2n1 + CC | exchange of groups with methane | 16.8 | 9.7 | -1.7 |
| CC(C)(C)c1ccccc1COC1(C(O)c2ccccn2)CCC1 + ClCl ⇌ CC(C)(C)c1ccccc1COC1(C(O)c2ccccn2)CCC1Cl + Cl | chlorination of a saturated carbon | -131.3 | -127.0 | 22.3 |
| CC(C)(C)c1ccccc1COC1(C(O)c2ccccn2)CCC1 + C ⇌ CC(C)C + Cc1ccccc1COC1(C(O)c2ccccn2)CCC1 | exchange of groups with methane | -5.6 | -18.5 | 3.2 |
| CC(C)(C)c1ccccc1COC1(C(O)c2ccccn2)CCC1 + [H][H] ⇌ CCCC(OCc1ccccc1C(C)(C)C)C(O)c1ccccn1 | opening of the four-membered ring with hydrogen | -128.5 | -100.5 | 17.6 |
| CC(C)(C)c1ccccc1COC1(C(O)c2ccccn2)CCC1 + O[N+](=O)[O-] ⇌ CC(C)(C)c1c(COC2(C(O)c3ccccn3)CCC2)cccc1[N+](=O)[O-] + O | nitration of the aromatic ring with nitric acid | -85.9 | -78.5 | 13.7 |